Electron affinities of radicals, computed (isolated molecules, 298.15 K, ±0.5 kcal/mol)

| radical | anion | electron affinity (kcal/mol) |
| --- | --- | --- |
| N#C[C](C#N)Cc1ccc(C(F)(F)F)cc1 | N#C[C-](C#N)Cc1ccc(C(F)(F)F)cc1 | 69.7 |
| N#C[C](CB(O)O)OC(F)(F)F | N#C[C-](CB(O)O)OC(F)(F)F | 52.8 |
| N#CC(CB([O])O)OC(F)(F)F | N#CC(CB([O-])O)OC(F)(F)F | 90.7 |